## Computed bond dissociation enthalpy by substituent (isolated molecules, 298.15 K, from a machine-learned potential, ±2 kJ/mol)

substituent: molecule | product | bond dissociation enthalpy (kJ/mol)
- bromo: O=C(CC1CC1)OCBr | O=[C]CC1CC1 + [O]CBr | 403.5
- methoxy: COCOC(=O)CC1CC1 | COC[O] + O=[C]CC1CC1 | 404.1
- mercapto: O=C(CC1CC1)OCS | O=[C]CC1CC1 + [O]CS | 416.1
- methyl: CCOC(=O)CC1CC1 | CC[O] + O=[C]CC1CC1 | 418.4
- cyano: N#CCOC(=O)CC1CC1 | N#CC[O] + O=[C]CC1CC1 | 420.0

- propynyl: CC#CCC(=O)SCc1cccs1 | [CH2]C#CC + O=[C]SCc1cccs1 | 292.9
- mercapto: O=C(CS)SCc1cccs1 | O=[C]SCc1cccs1 + [CH2]S | 316.2
- nitro: O=C(C[N+](=O)[O-])SCc1cccs1 | O=[C]SCc1cccs1 + [CH2][N+](=O)[O-] | 324.8
- chloromethyl: O=C(CCCl)SCc1cccs1 | O=[C]SCc1cccs1 + [CH2]CCl | 345.1
- hydroxymethyl: O=C(CCO)SCc1cccs1 | O=[C]SCc1cccs1 + [CH2]CO | 357.3

- H: C=C(C)CC=O | [CH2]C(=C)C + [CH]=O | 293.0
- vinyl: C=CC(=O)CC(=C)C | C=C[C]=O + [CH2]C(=C)C | 293.1
- cyclobutyl: C=C(C)CC(=O)C1CCC1 | [CH2]C(=C)C + O=[C]C1CCC1 | 294.8
- acetyl: C=C(C)CC(=O)C(C)=O | [CH2]C(=C)C + CC(=O)[C]=O | 295.5
- 4-nitrophenyl: C=C(C)CC(=O)c1ccc([N+](=O)[O-])cc1 | [CH2]C(=C)C + O=[C]c1ccc([N+](=O)[O-])cc1 | 299.9